## Calculated geometry of C[C@@H]1CCc2ccccc2[C@@H]1/C=C\[C@H]1Cc2ncnnc2CN1, C19H22N4 (gas phase, Å, at the energy minimum)

Rotational constants (GHz): 0.602, 0.120, 0.106

45
C[C@@H]1CCc2ccccc2[C@@H]1/C=C\[C@H]1Cc2ncnnc2CN1
H 2.32 0.64 -1.28
H -2.19 -2.10 0.74
C -1.71 -2.56 -0.12
N 0.20 -2.55 -1.60
H 3.99 2.17 -2.27
H 0.85 -1.96 -2.11
H 1.70 -3.31 -0.29
C -1.30 -3.96 0.23
C 3.10 3.93 -1.42
H -0.30 5.08 0.42
H -2.45 -2.62 -0.92
C -0.57 1.80 1.45
H -1.28 -0.12 2.17
C 1.23 2.19 -0.29
C 1.13 3.57 -0.04
N -0.51 -6.47 0.85
H -1.13 1.59 -1.45
H 0.75 0.34 0.62
H 0.51 4.40 1.81
N 0.32 -5.71 0.14
C -0.52 -1.74 -0.61
C 3.20 2.56 -1.65
H 0.12 -1.52 0.25
H 0.16 1.93 2.26
H 2.00 5.48 -0.43
C -1.67 0.88 1.94
C 2.26 1.71 -1.09
C 2.08 4.42 -0.62
C -1.10 3.19 1.09
H -2.33 -6.59 1.78
H -1.73 3.12 0.20
C -0.06 -4.48 -0.18
H -2.45 0.77 1.19
H -2.12 1.27 2.85
H -1.73 3.56 1.89
C 0.21 1.21 0.26
C 0.91 -3.65 -0.97
C -1.68 -5.95 1.21
N -2.13 -4.71 0.94
H 3.82 4.61 -1.85
C -0.99 -0.47 -1.25
H 1.37 -4.28 -1.73
C 0.06 4.15 0.85
H -1.64 -0.61 -2.10
C -0.69 0.78 -0.87